**Dissociation curves (computed, isolated molecules, molecules kept rigid in the shapes that they have in contact, zero with the same shapes far apart, machine-learned potential, ±0.4 kJ/mol)**

**[Br-] (bromide) and CC=O (acetaldehyde), Br···C**

| distance (Å) | interaction energy (kJ/mol) |
| --- | --- |
| 3.17 | -39 |
| 3.37 | -47 |
| 3.57 | -49 |
| 3.77 | -48 |
| 3.97 | -45 |
| 4.27 | -40 |
| 4.57 | -35 |
| 5.07 | -27 |
| 5.57 | -22 |
| 6.57 | -15 |
| 7.57 | -11 |
| 9.57 | -6 |

**O=C(Cl)CO and Nc1ccccc1 (aniline), H···N**

| distance (Å) | interaction energy (kJ/mol) |
| --- | --- |
| 1.54 | -20 |
| 1.74 | -43 |
| 1.94 | -48 |
| 2.14 | -45 |
| 2.34 | -39 |
| 2.64 | -30 |
| 2.94 | -23 |
| 3.44 | -14 |
| 3.94 | -9 |
| 4.94 | -4 |
| 5.94 | -2 |
| 7.94 | -1 |

**FC[C@@H]1CS1 and Clc1ccccc1 (chlorobenzene), S···C**

| distance (Å) | interaction energy (kJ/mol) |
| --- | --- |
| 3.19 | -9 |
| 3.39 | -18 |
| 3.59 | -20 |
| 3.79 | -19 |
| 3.99 | -16 |
| 4.29 | -13 |
| 4.59 | -9 |
| 5.09 | -6 |
| 5.59 | -4 |
| 6.59 | -1 |
| 7.59 | -1 |
| 9.59 | 0 |

**C[C@@H](CN)CO and O (water), O···H**

| distance (Å) | interaction energy (kJ/mol) |
| --- | --- |
| 1.54 | -10 |
| 1.74 | -25 |
| 1.94 | -28 |
| 2.14 | -26 |
| 2.34 | -23 |
| 2.64 | -17 |
| 2.94 | -12 |
| 3.44 | -7 |
| 3.94 | -4 |
| 4.94 | -1 |
| 5.94 | 0 |
| 7.94 | 0 |